# Geometry and vibrations, computed (isolated molecules, Å, at the energy minimum)

## CSC[C@@H](F)CC(C)=O, C6H11FOS

Frequencies (harmonic, cm-1): 21, 48, 64, 115, 134, 166, 187, 227, 255, 333, 354, 432, 463, 574, 598, 699, 750, 820, 861, 869, 924, 977, 982, 993, 1047, 1074, 1151, 1191, 1206, 1254, 1315, 1334, 1360, 1382, 1398, 1425, 1449, 1454, 1474, 1475, 1486, 1495, 1769, 3043, 3049, 3052, 3060, 3078, 3095, 3117, 3126, 3142, 3164, 3165
Zero-point energy: 4.443 eV
Entropy at 298.15 K (vibrations below 60 cm^-1 counted as 60): 441.5 J/(mol K)
Rotational constants (GHz): 2.107, 0.803, 0.713

20
CSC[C@@H](F)CC(C)=O
H -0.084 2.128 2.911
H 2.499 -0.563 -3.077
C -0.699 -0.825 -1.174
H -0.105 2.913 1.341
H 0.429 -0.295 2.070
S 0.485 0.170 -2.101
O -2.215 0.769 1.038
H -1.629 -0.258 -1.173
H 2.274 -1.349 -1.500
F 0.729 -2.035 0.285
C -1.073 1.022 1.360
H 1.364 -1.913 -2.919
C -0.342 -1.136 0.267
C 0.061 0.056 1.103
H 0.884 0.589 0.624
C -0.700 2.315 2.032
C 1.781 -1.043 -2.416
H -0.873 -1.760 -1.706
H -1.596 2.862 2.308
H -1.188 -1.648 0.727

## CS(=O)(=O)c1nnc2c(n1)N[C@@H](S(C)(=O)=O)N2, C6H9N5O4S2

Frequencies (harmonic, cm-1): 31, 33, 50, 76, 114, 141, 192, 204, 208, 221, 229, 266, 288, 318, 320, 338, 398, 401, 425, 444, 453, 487, 496, 524, 537, 543, 607, 683, 698, 710, 775, 804, 809, 850, 864, 960, 965, 967, 979, 987, 1035, 1062, 1126, 1168, 1181, 1208, 1301, 1315, 1328, 1355, 1357, 1383, 1385, 1396, 1413, 1425, 1452, 1458, 1459, 1461, 1526, 1643, 1682, 3061, 3066, 3070, 3164, 3175, 3177, 3199, 3630, 3638
Zero-point energy: 4.940 eV
Entropy at 298.15 K (vibrations below 60 cm^-1 counted as 60): 534.1 J/(mol K)
Rotational constants (GHz): 1.099, 0.194, 0.186

26
CS(=O)(=O)c1nnc2c(n1)N[C@@H](S(C)(=O)=O)N2
C 1.149 -1.921 1.944
N 0.300 1.440 -0.291
H 1.342 -2.458 2.871
H -3.882 2.115 0.204
N 2.024 -0.209 -0.576
S 2.369 -2.519 0.815
O -1.182 4.038 -0.945
N -1.393 -0.702 -1.094
H 1.278 -0.853 2.097
C 2.018 -1.640 -0.751
H 0.157 -2.163 1.573
O 2.116 -3.905 0.551
O -1.597 3.255 1.373
H -3.581 2.689 -1.465
N -1.889 0.554 -0.806
H 2.803 0.277 -0.165
H 2.805 -1.997 -1.417
H 0.333 -2.840 -1.276
C -1.056 1.487 -0.447
C -0.106 -0.807 -0.998
N 0.689 -1.899 -1.243
S -1.751 3.088 -0.040
C -3.462 2.904 -0.409
H -3.894 3.870 -0.156
O 3.660 -2.067 1.242
C 0.750 0.263 -0.591

## CN(C)[C@@H]1CC[C@@H](S)C1, C7H15NS

Frequencies (harmonic, cm-1): 14, 83, 115, 185, 251, 253, 267, 303, 314, 344, 412, 454, 495, 549, 623, 696, 817, 866, 889, 933, 946, 959, 993, 1023, 1066, 1084, 1100, 1122, 1134, 1161, 1177, 1222, 1246, 1260, 1271, 1298, 1310, 1314, 1329, 1349, 1367, 1400, 1441, 1472, 1486, 1495, 1498, 1501, 1510, 1514, 1520, 2696, 2900, 2935, 2941, 3036, 3045, 3051, 3086, 3088, 3095, 3110, 3115, 3118, 3136, 3138
Zero-point energy: 5.822 eV
Entropy at 298.15 K (vibrations below 60 cm^-1 counted as 60): 413.7 J/(mol K)
Rotational constants (GHz): 2.610, 0.782, 0.674

24
CN(C)[C@@H]1CC[C@@H](S)C1
H 2.377 -1.842 -1.137
N -1.072 -0.018 1.161
C 1.547 -1.148 -1.251
H -2.248 1.319 2.243
C -0.219 -0.061 -0.018
H 0.811 1.890 -0.012
H -2.788 -0.760 0.139
C -1.598 1.322 1.370
C 1.016 0.829 0.103
H 1.445 0.665 1.095
C -2.179 -0.952 1.037
H -2.180 1.680 0.506
H -0.788 2.023 1.554
C 1.981 0.312 -0.972
H 3.013 0.362 -0.635
H -0.297 -2.163 -0.668
H 0.787 -1.810 0.680
H -1.811 -1.973 0.993
H -2.823 -0.861 1.910
H 2.347 2.394 -2.094
H -0.790 0.241 -0.916
C 0.404 -1.433 -0.271
H 1.192 -1.244 -2.278
S 1.871 1.226 -2.542

## CN(C)[C@@H]1CC[C@H](S)C1, C7H15NS

Frequencies (harmonic, cm-1): 54, 88, 133, 184, 215, 256, 261, 296, 324, 344, 397, 457, 480, 500, 593, 758, 799, 852, 908, 930, 960, 978, 994, 1018, 1067, 1084, 1098, 1117, 1130, 1175, 1209, 1223, 1252, 1259, 1274, 1294, 1314, 1318, 1334, 1346, 1364, 1394, 1442, 1471, 1490, 1490, 1499, 1501, 1509, 1516, 1519, 2692, 2890, 2933, 2939, 3032, 3044, 3055, 3064, 3085, 3087, 3105, 3118, 3123, 3134, 3136
Zero-point energy: 5.821 eV
Entropy at 298.15 K (vibrations below 60 cm^-1 counted as 60): 414.4 J/(mol K)
Rotational constants (GHz): 3.084, 0.702, 0.599

24
CN(C)[C@@H]1CC[C@H](S)C1
C -1.254 -1.020 1.472
C -0.716 -0.946 -0.893
H -0.300 -1.840 -1.354
C -1.852 -1.285 0.091
H -2.228 -2.301 -0.010
H 1.963 1.399 -2.528
C 1.803 1.724 0.042
H 2.634 1.107 0.420
H 0.327 0.367 2.063
H -2.695 -0.609 -0.058
C 0.357 -0.187 -0.075
H 2.225 2.540 -0.543
H -0.644 -1.873 1.780
C 1.592 0.528 -1.991
S -2.447 -0.844 2.818
C -0.348 0.180 1.230
H 0.920 -0.018 -2.648
H 1.276 2.152 0.891
H -0.960 1.072 1.069
H -1.076 -0.299 -1.692
H 2.448 -0.124 -1.753
H -3.099 0.201 2.294
N 0.890 0.962 -0.794
H 1.182 -0.883 0.168

## COc1cnco1, C4H5NO2

Frequencies (harmonic, cm-1): 107, 196, 238, 324, 498, 656, 682, 684, 775, 814, 925, 992, 1085, 1113, 1134, 1189, 1220, 1265, 1298, 1397, 1478, 1503, 1516, 1571, 1665, 3036, 3108, 3178, 3290, 3294
Zero-point energy: 2.494 eV
Entropy at 298.15 K (vibrations below 60 cm^-1 counted as 60): 325.6 J/(mol K)
Rotational constants (GHz): 7.968, 2.151, 1.712

12
COc1cnco1
N -1.128 0.368 1.890
H 0.691 -0.750 1.494
C -0.103 -0.151 1.093
O -1.453 0.995 -0.226
C 1.452 -0.701 -1.271
H 1.213 -1.704 -0.916
H 1.857 -0.748 -2.274
O 0.271 0.088 -1.357
C -1.873 1.018 1.072
H 2.171 -0.235 -0.598
C -0.328 0.247 -0.182
H -2.771 1.572 1.274

## COc1ccc([C@@H]2C[C@H]2[C@H]2CO2)cc1, C12H14O2

Frequencies (harmonic, cm-1): 19, 49, 72, 84, 116, 178, 193, 234, 261, 291, 349, 388, 422, 442, 498, 528, 557, 584, 643, 709, 741, 767, 821, 829, 847, 855, 894, 925, 934, 954, 978, 984, 1027, 1036, 1079, 1084, 1097, 1102, 1117, 1126, 1144, 1165, 1180, 1183, 1192, 1212, 1213, 1247, 1282, 1286, 1332, 1336, 1346, 1420, 1442, 1453, 1479, 1503, 1506, 1518, 1529, 1559, 1625, 1665, 3020, 3088, 3112, 3125, 3144, 3145, 3157, 3160, 3174, 3182, 3204, 3208, 3218, 3239
Zero-point energy: 6.373 eV
Entropy at 298.15 K (vibrations below 60 cm^-1 counted as 60): 472.1 J/(mol K)
Rotational constants (GHz): 2.841, 0.262, 0.248

28
COc1ccc([C@@H]2C[C@H]2[C@H]2CO2)cc1
H 2.562 -1.942 2.461
H -2.252 1.665 -2.057
H -1.626 -1.023 1.633
H -1.849 2.927 -3.932
C 0.079 -0.172 -0.402
C -1.152 0.242 -0.892
C -1.398 3.673 -3.274
H 0.636 -0.237 2.281
H -2.084 3.894 -2.455
C 1.112 -3.118 3.600
C 1.513 -2.213 2.524
H -2.039 -0.327 -0.648
H 0.088 -3.085 3.949
C 0.217 -1.387 0.448
C 1.208 0.581 -0.746
C 0.558 -1.251 1.909
H 1.975 2.292 -1.805
C 1.106 1.706 -1.543
H 2.179 0.279 -0.374
O 1.270 -3.596 2.258
C -0.143 2.111 -2.022
C -1.276 1.376 -1.698
H -1.202 4.580 -3.836
H 1.850 -3.485 4.301
H -1.041 -2.759 1.647
O -0.145 3.236 -2.789
C -0.808 -1.715 1.497
H 0.662 -2.250 -0.033